Dissociation curves (calculated, gas phase, molecules kept rigid in the shapes that they have in contact, zero with the same shapes far apart, from a machine-learned potential, ±0.4 kJ/mol)

CSC[SiH3] and N, S···H:

| distance (Å) | energy (kJ/mol) |
| --- | --- |
| 2.29 | -8.7 |
| 2.49 | -16.4 |
| 2.69 | -18.1 |
| 2.89 | -17.1 |
| 3.09 | -15.1 |
| 3.39 | -11.7 |
| 3.69 | -8.8 |
| 4.19 | -5.4 |
| 4.69 | -3.4 |
| 5.69 | -1.5 |
| 6.69 | -0.8 |
| 8.69 | -0.3 |

NC(N)=O and CSSC, H···S:

| distance (Å) | energy (kJ/mol) |
| --- | --- |
| 2.12 | -16.8 |
| 2.32 | -28.3 |
| 2.52 | -31.0 |
| 2.72 | -29.4 |
| 2.92 | -26.1 |
| 3.22 | -20.6 |
| 3.52 | -15.7 |
| 4.02 | -9.9 |
| 4.52 | -6.4 |
| 5.52 | -3.0 |
| 6.52 | -1.6 |
| 8.52 | -0.7 |

[SiH4] and BrBr, Si···Br:

| distance (Å) | energy (kJ/mol) |
| --- | --- |
| 3.31 | -2.8 |
| 3.51 | -6.0 |
| 3.71 | -6.7 |
| 3.91 | -6.2 |
| 4.11 | -5.3 |
| 4.41 | -3.9 |
| 4.71 | -2.7 |
| 5.21 | -1.5 |
| 5.71 | -0.9 |
| 6.71 | -0.3 |
| 7.71 | -0.1 |
| 9.71 | 0.0 |

N#CCCS and CC(C)=O, S···O:

| distance (Å) | energy (kJ/mol) |
| --- | --- |
| 3.00 | -21.9 |
| 3.20 | -32.6 |
| 3.40 | -35.1 |
| 3.60 | -33.5 |
| 3.80 | -30.3 |
| 4.10 | -24.7 |
| 4.40 | -19.5 |
| 4.90 | -12.9 |
| 5.40 | -8.6 |
| 6.40 | -4.0 |
| 7.40 | -2.0 |
| 9.40 | -0.7 |

c1cc[nH]c1 and C1CCOC1, H···O:

| distance (Å) | energy (kJ/mol) |
| --- | --- |
| 1.49 | -8.7 |
| 1.69 | -27.3 |
| 1.89 | -31.3 |
| 2.09 | -29.2 |
| 2.29 | -25.1 |
| 2.59 | -18.9 |
| 2.89 | -13.8 |
| 3.39 | -8.3 |
| 3.89 | -5.2 |
| 4.89 | -2.4 |
| 5.89 | -1.3 |
| 7.89 | -0.5 |

OC/C=C/C[SiH3] and CCO, H···O:

| distance (Å) | energy (kJ/mol) |
| --- | --- |
| 1.54 | -15.5 |
| 1.74 | -31.4 |
| 1.94 | -34.7 |
| 2.14 | -32.9 |
| 2.34 | -29.1 |
| 2.64 | -23.2 |
| 2.94 | -18.2 |
| 3.44 | -12.7 |
| 3.94 | -9.5 |
| 4.94 | -5.5 |
| 5.94 | -2.4 |
| 7.94 | -0.4 |